A relaxed molecule, calculated positions (Å). Atoms in the order of the SMILES, hydrogens last

# C=C(C)[C@H]1C(=O)NC(=O)[C@H]1C(F)F

atom,x (Å),y (Å),z (Å)
C1,-0.615,2.179,1.098
C2,-0.444,0.868,0.933
C3,-1.447,-0.142,1.408
C4,0.828,0.361,0.282
C5,1.320,-0.880,1.026
O6,1.750,-0.937,2.146
N7,1.136,-1.974,0.191
C8,0.707,-1.657,-1.082
O9,0.418,-2.440,-1.949
C10,0.732,-0.139,-1.178
C11,-0.349,0.386,-2.090
F12,-0.216,1.730,-2.222
F13,-1.587,0.145,-1.597
H14,0.128,2.892,0.769
H15,-1.514,2.567,1.555
H16,-2.340,0.359,1.776
H17,-1.744,-0.823,0.610
H18,-1.032,-0.738,2.222
H19,1.588,1.134,0.371
H20,1.299,-2.921,0.492
H21,1.673,0.098,-1.681
H22,-0.291,-0.069,-3.078